Calculated isomers (gas phase, 298.15 K, machine-learned potential, ±0.013 eV)

**C15H18N2OS**

{"isomer": "c1ccc2c(CCC[C@@]34NC[C@@H]3NCO4)csc2c1", "enthalpy_above_the_lowest_of_these_ev": 0.000}
{"isomer": "c1ccc2c(CCC[C@@]34NC[C@H]3NCO4)csc2c1", "enthalpy_above_the_lowest_of_these_ev": 1.871}

**C12H20BN3O4**

{"isomer": "NC(=O)N1CC[C@@H](B(O)O)[C@H]2[C@@H]1[C@@H]1CCC[C@]21/C=N/O", "enthalpy_above_the_lowest_of_these_ev": 0.000}
{"isomer": "NC(=O)N1CC[C@@H](B(O)O)[C@@H]2[C@@H]1[C@@H]1CCC[C@@]21/C=N/O", "enthalpy_above_the_lowest_of_these_ev": 1.411}